# Conformers (calculated, gas phase, atoms numbered as in the SMILES, hydrogens last, from a machine-learned potential, ±0.1 kcal/mol)

## c1cc(-c2ccnc([C@@H]3CO3)n2)ccn1

| conformer | shape | relative energy (kcal/mol) |
| --- | --- | --- |
| 1 | C2-C3-C4-C5 22°; N7-C8-C9-C10 -150° | 0.00 |
| 2 | C2-C3-C4-C5 160°; N7-C8-C9-C10 25° | 0.35 |

## CS(=O)(=O)C/C=N\O

| conformer | shape | relative energy (kcal/mol) |
| --- | --- | --- |
| 1 | C1-S2-C5-C6 -65°; S2-C5-C6-N7 102°; C6-N7-O8-H15 176° | 0.00 |
| 2 | C1-S2-C5-C6 -179°; S2-C5-C6-N7 179°; C6-N7-O8-H15 -180° | 2.24 |

## Brc1c[nH]c2cc(Cc3ccccc3)ccc12

| conformer | shape | relative energy (kcal/mol) |
| --- | --- | --- |
| 1 | C6-C7-C8-C9 116°; C7-C8-C9-C10 118° | 0.00 |
| 2 | C6-C7-C8-C9 58°; C7-C8-C9-C10 61° | 0.10 |
| 3 | C6-C7-C8-C9 -101°; C7-C8-C9-C10 8° | 0.21 |
| 4 | C6-C7-C8-C9 81°; C7-C8-C9-C10 79° | 0.47 |